Computed isomers of C12H14O3S (gas phase, 298.15 K, machine-learned potential, ±0.03 eV):

isomer: relative enthalpy (eV)
- COc1ccc(C=C=CCS(C)(=O)=O)cc1: 1.181
- COc1ccc(CC(=O)/C=C/[S@@](C)=O)cc1: 0.854
- C=C(/C=C/S(C)(=O)=O)c1ccc(OC)cc1: 0.716
- COc1ccc(C(=O)/C=C/[C@@H](O)SC)cc1: 0.117
- CS(=O)(=O)/C=C/C(=O)CCc1ccccc1: 0.000